## Vibrations of FC(F)(F)[C@@]12CC[C@@H]3NCC[C@@H]3[C@@H]1S[C@H](COc1cnon1)S2, C13H16F3N3O2S2, calculated (gas phase, harmonic)

Vibrational wavenumbers, cm⁻¹: 14, 32, 42, 70, 73, 88, 93, 123, 141, 161, 193, 202, 220, 221, 268, 276, 296, 341, 351, 353, 366, 392, 410, 444, 464, 497, 504, 538, 568, 584, 600, 612, 658, 677, 680, 707, 717, 753, 778, 805, 842, 851, 865, 884, 890, 892, 906, 919, 941, 959, 973, 1006, 1017, 1023, 1039, 1052, 1058, 1074, 1100, 1109, 1122, 1132, 1146, 1151, 1177, 1198, 1202, 1216, 1220, 1225, 1233, 1241, 1247, 1254, 1289, 1306, 1314, 1328, 1337, 1361, 1367, 1376, 1383, 1397, 1399, 1411, 1446, 1470, 1494, 1497, 1500, 1511, 1513, 1529, 1633, 2966, 2993, 3043, 3051, 3056, 3060, 3068, 3077, 3092, 3096, 3104, 3116, 3122, 3134, 3284, 3551
Zero-point energy: 187.5 kcal/mol
Entropy at 298.15 K (vibrations below 60 cm^-1 counted as 60): 612.1 J/(mol K)
Rotational constants (GHz): 0.367, 0.137, 0.116